Calculated effects of one substituent (isolated molecules, 298.15 K, ±0.5 kcal/mol)

Bond dissociation enthalpy:

substituent: molecule, product, bond dissociation enthalpy (kcal/mol)
aminomethyl: NCCOC(=S)CC(=O)O, NCCOC(=S)[CH]C(=O)O + [H], 90.0
dihydroxyboryl: O=C(O)CC(=S)OCB(O)O, O=C(O)[CH]C(=S)OCB(O)O + [H], 93.9
methylsulfinyl: CS(=O)COC(=S)CC(=O)O, CS(=O)COC(=S)[CH]C(=O)O + [H], 89.9
trifluoromethyl: O=C(O)CC(=S)OCC(F)(F)F, O=C(O)[CH]C(=S)OCC(F)(F)F + [H], 90.6
H: COC(=S)CC(=O)O, COC(=S)[CH]C(=O)O + [H], 89.9
4-chlorophenyl: O=C(O)CC(=S)OCc1ccc(Cl)cc1, O=C(O)[CH]C(=S)OCc1ccc(Cl)cc1 + [H], 89.8

carbamoyl: CCCSCC(N)=O, CCC[S] + [CH2]C(N)=O, 71.3
cyano: CCCSCC#N, CCC[S] + [CH2]C#N, 65.1
acetyl: CCCSCC(C)=O, CCC[S] + [CH2]C(C)=O, 68.5
trifluoromethyl: CCCSCC(F)(F)F, CCC[S] + [CH2]C(F)(F)F, 74.2
amino: CCCSCN, CCC[S] + [CH2]N, 67.5
nitro: CCCSC[N+](=O)[O-], CCC[S] + [CH2][N+](=O)[O-], 72.5
dimethylamino: CCCSCN(C)C, CCC[S] + [CH2]N(C)C, 66.1
vinyl: C=CCSCCC, [CH2]C=C + CCC[S], 59.9

Deprotonation enthalpy:

substituent: molecule, product, deprotonation enthalpy (kcal/mol)
hydroxy: glycerol (OCC(O)CO), [O-]CC(O)CO, 353.9
4-chlorophenyl: OCC(CO)c1ccc(Cl)cc1, [O-]CC(CO)c1ccc(Cl)cc1, 351.3
propynyl: CC#CC(CO)CO, CC#CC(C[O-])CO, 356.2
tert-butyl: CC(C)(C)C(CO)CO, CC(C)(C)C(C[O-])CO, 358.4
4-pyridyl: OCC(CO)c1ccncc1, [O-]CC(CO)c1ccncc1, 350.3
methylsulfonyl: CS(=O)(=O)C(CO)CO, CS(=O)(=O)C(C[O-])CO, 347.8
cyclopropyl: OCC(CO)C1CC1, [O-]CC(CO)C1CC1, 359.2
2-thienyl: OCC(CO)c1cccs1, [O-]CC(CO)c1cccs1, 353.6